# Isomers (calculated, isolated molecules, 298.15 K, ±0.2 kcal/mol)

## C11H11FN4S2

isomer: enthalpy above the lowest of these (kcal/mol)
- Cc1ccc(S[C@H]2Sc3nn[nH]c3[C@H]2N)c(F)c1: 0.0
- Cc1ccc(S[C@H]2Sc3nn[nH]c3[C@@H]2N)c(F)c1: 0.7

## C3H7NO2S

- C/[N+]([O-])=C\[S@](C)=O: 3.7
- C/[N+]([O-])=C/[S@](C)=O: 0.0